## Calculated enthalpies of homolysis (isolated molecules, 298.15 K, from a machine-learned potential, ±0.5 kcal/mol)

### NC(CF)CS

bond  radicals formed     enthalpy of homolysis (kcal/mol)
C-F   [CH2]C(N)CS + [F]   113.2
N-H   [NH]C(CF)CS + [H]   101.9
C-H   NC([CH]F)CS + [H]   100.5
C-H   NC([CH]S)CF + [H]   94.4
C-H   N[C](CF)CS + [H]    89.2
S-H   NC(CF)C[S] + [H]    87.2
C-N   [NH2] + FC[CH]CS    86.9
C-C   N[CH]CS + [CH2]F    84.0
C-C   N[CH]CF + [CH2]S    76.1
C-S   [CH2]C(N)CF + [SH]  75.3

### CCNC(=O)CC(N)=O

bond  radicals formed             enthalpy of homolysis (kcal/mol)
N-H   CCNC(=O)CC([NH])=O + [H]    114.6
N-H   CC[N]C(=O)CC(N)=O + [H]     109.7
C-H   [CH2]CNC(=O)CC(N)=O + [H]   102.4
C-N   CCNC(=O)C[C]=O + [NH2]      101.5
C-N   CC[NH] + NC(=O)C[C]=O       99.8
C-N   [CH2]C + [NH]C(=O)CC(N)=O   98.3
C-H   CCNC(=O)[CH]C(N)=O + [H]    93.0
C-H   C[CH]NC(=O)CC(N)=O + [H]    93.0
C-C   CCN[C]=O + [CH2]C(N)=O      86.9
C-C   [CH2]C(=O)NCC + N[C]=O      86.4
C-C   [CH3] + [CH2]NC(=O)CC(N)=O  83.6

### OCC1CC(Cl)CO1

bond  radicals formed          enthalpy of homolysis (kcal/mol)
O-H   [O]CC1CC(Cl)CO1 + [H]    107.1
C-H   OCC1[CH]C(Cl)CO1 + [H]   98.5
C-H   OCC1C[C](Cl)CO1 + [H]    97.0
C-O   [OH] + [CH2]C1CC(Cl)CO1  96.8
C-H   O[CH]C1CC(Cl)CO1 + [H]   95.7
C-H   OC[C]1CC(Cl)CO1 + [H]    94.5
C-H   OCC1CC(Cl)[CH]O1 + [H]   91.0
C-C   [CH2]O + ClC1C[CH]OC1    85.2
C-Cl  OCC1C[CH]CO1 + [Cl]      83.3